Calculated heats of reaction (isolated molecules, 298.15 K, ±0.4 to 0.7 kcal/mol)

| reaction | heat of reaction (kcal/mol) | Gibbs energy of reaction (kcal/mol) |
| --- | --- | --- |
| Cc1coc(C#N)n1 + C -> C#N + Cc1coc(C)n1 | -1.3 | -2.1 |
| C#CCC(O)CN(C)C + C -> C#CC + CC(O)CN(C)C | 2.2 | 0.9 |
| COC(=O)CS(C)(=O)=O + ClCl -> COC(=O)C(Cl)S(C)(=O)=O + Cl | -22.2 | -21.5 |
| C=CCC(=O)NCF + C=CC=C -> O=C(CC1CC=CCC1)NCF | -38.7 | -23.4 |
| C=CCOCNC(C)=O + [H][H] -> CCCOCNC(C)=O | -29.2 | -20.4 |
| COCC(C)C[N+](=O)[O-] + C -> CCC[N+](=O)[O-] + CCOC | 4.4 | 2.2 |
| c1cnc2nsnc2c1 + O[N+](=O)[O-] -> O=[N+]([O-])c1cnc2nsnc2c1 + O | -26.3 | -25.0 |
| CP + ClCl -> PCCl + Cl | -25.9 | -25.5 |
| COC(=N)CCl + [H][H] -> COC(N)CCl | -13.8 | -5.3 |
| CC(=C[SiH3])C1CC1 + [H][H] -> CCCC(C)=C[SiH3] | -36.0 | -28.2 |
| CC(C)C(C)OO + ClCl -> CC(OO)C(C)(C)Cl + Cl | -31.7 | -30.8 |
| C#Cc1ccc(S)cc1 + ClCl -> C#Cc1ccc(S)cc1Cl + Cl | -28.0 | -27.5 |